**Calculated conformers (isolated molecules, atoms numbered as in the SMILES, hydrogens last, machine-learned potential, ±0.004 eV)**

C#C[C@H]1N[C@H]1[C@H]1CO1:

conformer	shape	relative energy (eV)
1	N4-C5-C6-C7 -57°; hydrogen bond N4-H···O8 2.25 Å	0.000
2	N4-C5-C6-C7 -175°	0.044
3	N4-C5-C6-C7 124°	0.123
4	N4-C5-C6-C7 131°	0.123
5	N4-C5-C6-C7 51°	0.190

C#C[C@H]1N[C@H]1[C@@H]1CO1:

conformer	shape	relative energy (eV)
1	N4-C5-C6-C7 -110°	0.000
2	N4-C5-C6-C7 2°	0.004
3	N4-C5-C6-C7 -116°	0.019
4	N4-C5-C6-C7 109°	0.064